Torsional profiles of O=C[C@@H]1C(=O)OC[C@@H]1C1CC1 (calculated, gas phase, the rest relaxed at each angle, atoms numbered as in the SMILES, hydrogens last, ±0.4 kJ/mol)

O1-C2-C3-C4 angle (degrees): relative energy (kJ/mol)
0: 8
15: 5
30: 4
45: 3
60: 3
75: 1
90: 0
105: 0
120: 2
135: 5
150: 7
165: 9
180: 9
195: 8
210: 7
225: 6
240: 7
255: 9
270: 12
285: 16
300: 19
315: 19
330: 16
345: 12